Bond lengths and angles, computed (gas phase, atoms numbered as in the SMILES, hydrogens last)

CS(=O)(=O)[C@@]12CCNCC[C@@H]1CCCN2:

bond: length (Å)
- C1-S2: 1.775
- S2=O3: 1.441
- S2=O4: 1.440
- S2-C5: 1.868
- C5-C6: 1.541
- C6-C7: 1.529
- C7-N8: 1.457
- N8-C9: 1.455
- C9-C10: 1.522
- C10-C11: 1.541
- C11-C12: 1.537
- C12-C13: 1.523
- C13-C14: 1.517
- C14-N15: 1.465
- C11-C5: 1.540
- N15-C5: 1.442
- C1-H16: 1.088
- C1-H17: 1.085
- C1-H18: 1.086
- C6-H19: 1.091
- C6-H20: 1.090
- C7-H21: 1.099
- C7-H22: 1.090
- N8-H23: 1.011
- C9-H24: 1.090
- C9-H25: 1.103
- C10-H26: 1.091
- C10-H27: 1.092
- C11-H28: 1.095
- C12-H29: 1.087
- C12-H30: 1.091
- C13-H31: 1.090
- C13-H32: 1.092
- C14-H33: 1.095
- C14-H34: 1.089
- N15-H35: 1.013

angle: value (degrees)
- C1-S2-O3: 107.1
- C1-S2-O4: 106.1
- C1-S2-C5: 108.4
- O3-S2-O4: 118.7
- O3-S2-C5: 105.3
- O4-S2-C5: 110.9
- S2-C5-C6: 105.9
- S2-C5-C11: 111.4
- S2-C5-N15: 106.8
- C6-C5-C11: 114.6
- C6-C5-N15: 106.9
- C11-C5-N15: 110.7
- C5-C6-C7: 118.5
- C6-C7-N8: 111.3

CS(=O)(=O)[C@@]12CCNCC[C@H]1CCCN2:

bond: length (Å)
- C1-S2: 1.771
- S2=O3: 1.440
- S2=O4: 1.439
- S2-C5: 1.846
- C5-C6: 1.537
- C6-C7: 1.528
- C7-N8: 1.461
- N8-C9: 1.460
- C9-C10: 1.529
- C10-C11: 1.535
- C11-C12: 1.530
- C12-C13: 1.521
- C13-C14: 1.520
- C14-N15: 1.466
- C11-C5: 1.551
- N15-C5: 1.461
- C1-H16: 1.083
- C1-H17: 1.085
- C1-H18: 1.088
- C6-H19: 1.094
- C6-H20: 1.092
- C7-H21: 1.092
- C7-H22: 1.090
- N8-H23: 1.009
- C9-H24: 1.092
- C9-H25: 1.098
- C10-H26: 1.091
- C10-H27: 1.088
- C11-H28: 1.097
- C12-H29: 1.089
- C12-H30: 1.092
- C13-H31: 1.095
- C13-H32: 1.091
- C14-H33: 1.091
- C14-H34: 1.090
- N15-H35: 1.012

angle: value (degrees)
- C1-S2-O3: 106.8
- C1-S2-O4: 107.2
- C1-S2-C5: 104.8
- O3-S2-O4: 118.5
- O3-S2-C5: 109.6
- O4-S2-C5: 109.1
- S2-C5-C6: 107.6
- S2-C5-C11: 111.9
- S2-C5-N15: 104.9
- C6-C5-C11: 112.1
- C6-C5-N15: 106.6
- C11-C5-N15: 113.2
- C5-C6-C7: 118.5
- C6-C7-N8: 111.3

C=C(C)C[C@@H](CN)P(C)C:

bond: length (Å)
- C1=C2: 1.335
- C2-C3: 1.500
- C2-C4: 1.506
- C4-C5: 1.534
- C5-C6: 1.528
- C6-N7: 1.465
- C5-P8: 1.863
- P8-C9: 1.836
- P8-C10: 1.841
- C1-H11: 1.083
- C1-H12: 1.082
- C3-H13: 1.092
- C3-H14: 1.088
- C3-H15: 1.091
- C4-H16: 1.094
- C4-H17: 1.090
- C5-H18: 1.096
- C6-H19: 1.096
- C6-H20: 1.090
- N7-H21: 1.011
- N7-H22: 1.012
- C9-H23: 1.090
- C9-H24: 1.088
- C9-H25: 1.091
- C10-H26: 1.090
- C10-H27: 1.091
- C10-H28: 1.090

angle: value (degrees)
- C1-C2-C3: 121.7
- C1-C2-C4: 121.3
- C3-C2-C4: 116.9
- C2-C4-C5: 113.6
- C4-C5-C6: 111.9
- C4-C5-P8: 115.5
- C6-C5-P8: 110.1
- C5-C6-N7: 110.9
- C5-P8-C9: 103.9
- C5-P8-C10: 99.5
- C9-P8-C10: 98.8

CC[C@@](C)(c1nc(C(=O)c2ccoc2)co1)[C@](C)(N)c1nnco1:

bond: length (Å)
- C1-C2: 1.524
- C2-C3: 1.540
- C3-C4: 1.531
- C3-C5: 1.500
- C5:N6: 1.291
- N6:C7: 1.393
- C7-C8: 1.477
- C8=O9: 1.220
- C8-C10: 1.467
- C10:C11: 1.437
- C11:C12: 1.349
- C12:O13: 1.368
- O13:C14: 1.349
- C7:C15: 1.354
- C15:O16: 1.359
- C3-C17: 1.585
- C17-C18: 1.526
- C17-N19: 1.457
- C17-C20: 1.511
- C20:N21: 1.291
- N21:N22: 1.402
- N22:C23: 1.284
- C23:O24: 1.354
- O16:C5: 1.362
- O24:C20: 1.360
- C14:C10: 1.365
- C1-H25: 1.091
- C1-H26: 1.088
- C1-H27: 1.089
- C2-H28: 1.091
- C2-H29: 1.086
- C4-H30: 1.089
- C4-H31: 1.086
- C4-H32: 1.087
- C11-H33: 1.075
- C12-H34: 1.074
- C14-H35: 1.073
- C15-H36: 1.073
- C18-H37: 1.086
- C18-H38: 1.090
- C18-H39: 1.087
- N19-H40: 1.013
- N19-H41: 1.013
- C23-H42: 1.074

angle: value (degrees)
- C1-C2-C3: 113.5
- C2-C3-C4: 110.3
- C2-C3-C5: 109.6
- C2-C3-C17: 110.5
- C4-C3-C5: 107.9
- C4-C3-C17: 111.0
- C5-C3-C17: 107.4
- C3-C5-N6: 128.2
- C3-C5-O16: 118.1
- N6-C5-O16: 113.6
- C5-N6-C7: 104.8
- N6-C7-C8: 125.7
- N6-C7-C15: 108.6
- C8-C7-C15: 125.6

COC(=O)c1ccccc1Br:

bond: length (Å)
- C1-O2: 1.432
- O2-C3: 1.334
- C3=O4: 1.206
- C3-C5: 1.493
- C5:C6: 1.397
- C6:C7: 1.385
- C7:C8: 1.390
- C8:C9: 1.388
- C9:C10: 1.391
- C10-Br11: 1.890
- C10:C5: 1.396
- C1-H12: 1.084
- C1-H13: 1.087
- C1-H14: 1.087
- C6-H15: 1.081
- C7-H16: 1.080
- C8-H17: 1.080
- C9-H18: 1.079

angle: value (degrees)
- C1-O2-C3: 114.5
- O2-C3-O4: 123.9
- O2-C3-C5: 112.9
- O4-C3-C5: 123.1
- C3-C5-C6: 115.6
- C3-C5-C10: 125.9
- C6-C5-C10: 118.5
- C5-C6-C7: 121.2
- C6-C7-C8: 119.5
- C7-C8-C9: 120.2
- C8-C9-C10: 120.0
- C9-C10-Br11: 116.5
- C9-C10-C5: 120.5
- Br11-C10-C5: 122.9

N#CC/C(Cc1ccc(Cl)cc1)=N/O:

bond: length (Å)
- N1#C2: 1.156
- C2-C3: 1.464
- C3-C4: 1.508
- C4-C5: 1.502
- C5-C6: 1.509
- C6:C7: 1.392
- C7:C8: 1.391
- C8:C9: 1.387
- C9-Cl10: 1.730
- C9:C11: 1.390
- C11:C12: 1.388
- C4=N13: 1.277
- N13-O14: 1.400
- C12:C6: 1.395
- C3-H15: 1.092
- C3-H16: 1.087
- C5-H17: 1.091
- C5-H18: 1.086
- C7-H19: 1.082
- C8-H20: 1.080
- C11-H21: 1.080
- C12-H22: 1.083
- O14-H23: 0.960

angle: value (degrees)
- N1-C2-C3: 177.9
- C2-C3-C4: 111.7
- C3-C4-C5: 118.7
- C3-C4-N13: 114.4
- C5-C4-N13: 126.8
- C4-C5-C6: 110.6
- C5-C6-C7: 121.2
- C5-C6-C12: 119.8
- C7-C6-C12: 118.9
- C6-C7-C8: 120.8
- C7-C8-C9: 119.1
- C8-C9-Cl10: 119.5
- C8-C9-C11: 121.1
- Cl10-C9-C11: 119.4